Geometry (calculated, gas phase, Å, at the energy minimum)

35
C11H20O3S
H -3.71 0.15 -1.15
H -1.75 2.80 0.63
H -0.10 -0.14 -1.16
H 3.54 -2.63 0.78
H -1.40 1.19 -2.76
C -0.26 -0.27 0.97
C 2.64 -3.23 0.78
H -1.01 -1.05 1.01
C -0.38 0.53 -0.34
H 2.29 0.43 -1.11
H -0.43 0.39 1.82
C 2.11 1.01 -0.21
H -2.88 -0.73 0.12
C 2.25 0.11 1.02
O 0.51 2.78 -0.25
S 1.30 -2.32 0.07
C -2.37 1.92 0.48
H 2.81 1.84 -0.16
H -3.38 2.24 0.21
H 1.16 -1.36 2.16
C -1.81 1.81 -1.95
H -2.83 2.07 -2.23
C 1.12 -0.90 1.16
H -2.45 1.37 1.42
H 2.37 -3.55 1.79
H 2.77 -4.10 0.14
H -1.22 2.72 -1.88
C -2.73 -0.18 -0.81
O 1.72 -1.89 -1.23
H 3.23 -0.37 1.01
C -1.81 1.03 -0.63
O 0.12 -3.12 0.20
C 0.71 1.59 -0.28
H 2.23 0.74 1.92
H -2.33 -0.88 -1.55

Structure: CC(C)(C)[C@@H]1C[C@@H](S(C)(=O)=O)CCC1=O

21
C11H9N
C 2.41 1.64 1.31
C 1.62 1.11 0.31
C -1.57 -0.14 -2.46
C -2.08 -1.42 -2.26
C -0.39 -0.26 -0.35
C -0.73 0.44 -1.51
C -0.90 -1.54 -0.16
H -0.62 -2.11 0.72
H 1.86 1.26 -0.73
H 3.29 2.23 1.07
H -0.36 1.44 -1.66
H -1.84 0.42 -3.35
H -2.12 -3.12 -0.95
H -0.62 -0.37 2.34
H -2.73 -1.86 -2.99
C 0.50 0.35 0.66
C 0.25 0.18 2.03
C -1.74 -2.12 -1.11
C 2.08 1.40 2.64
H 2.68 1.79 3.44
N 1.01 0.68 3.00

Structure: 3-phenylpyridine, c1ccc(-c2cccnc2)cc1

43
C14H23N5O
H 2.58 1.69 2.71
H 2.25 -0.01 2.44
H 0.10 1.17 2.54
O -1.05 -0.94 2.73
H 1.23 -3.15 1.91
C -1.33 1.77 -1.03
N 1.13 1.97 -1.15
H 1.24 -1.35 0.65
H -2.28 -1.03 0.76
H 4.05 0.62 0.94
H -3.24 0.07 -0.20
H -0.37 -2.33 -0.78
C -2.67 -1.14 -2.58
N -1.05 -2.09 -1.49
N 0.33 -0.99 0.92
H 1.47 1.99 -2.10
C -1.28 0.80 0.16
H -3.51 -0.52 -2.85
H 0.79 -0.11 -1.47
C 3.05 1.00 0.73
H -2.26 2.34 -0.98
C -2.25 -0.37 -0.11
H 0.66 2.35 1.36
H -2.20 -2.40 -4.38
C 0.33 -2.87 2.46
C -2.02 -1.16 -1.36
H -1.35 1.20 -1.96
H 3.14 2.03 0.37
C 0.19 0.42 0.53
C -0.18 -1.50 2.08
H 3.05 0.08 -1.11
C -0.14 2.70 -1.06
H 0.53 -2.88 3.53
N -1.01 -2.68 -2.70
H -0.14 3.34 -0.18
H -1.68 1.31 1.04
C 2.19 0.97 1.98
C 1.12 0.58 -0.69
H -0.20 3.37 -1.93
N 2.45 0.13 -0.29
H -0.45 -3.60 2.26
C 0.73 1.31 1.66
C -2.00 -2.10 -3.37

Structure: CC(=O)N[C@@]12CCCN[C@@H]1NCC[C@H]2Cc1ccn[nH]1

43
C14H23N5O
H -0.83 3.20 -2.30
C 0.08 1.61 2.09
H 1.49 0.41 1.00
N 3.25 -0.66 -0.22
N -2.21 1.34 1.36
H -1.38 1.49 -1.10
H -1.67 2.49 3.00
C -0.48 0.09 0.14
H 4.55 -2.70 1.77
C 0.24 3.04 -2.21
H -1.24 -0.88 -2.40
C -1.92 0.08 0.70
C 2.31 -1.61 -0.34
N -0.46 1.18 -0.84
H -3.19 1.35 1.63
C 2.71 -2.65 0.48
O 1.77 1.64 -1.04
H 0.66 2.84 -3.19
H -1.96 -0.77 1.41
N 4.23 -0.97 0.65
H -3.81 0.04 -0.04
H 1.28 -0.62 -1.91
H 1.04 -2.35 -1.85
H -2.89 -2.22 -0.22
H -1.21 -2.58 -1.95
C -1.37 1.56 2.53
H -0.31 -2.03 0.27
H -3.49 -1.55 -1.74
H 0.71 3.93 -1.82
H -1.49 0.75 3.27
C 0.46 0.35 1.33
H 3.17 0.28 -0.59
H 2.22 -3.60 0.62
C -2.73 -1.43 -0.97
C 3.90 -2.19 1.07
N -2.86 -0.10 -0.38
H 0.73 1.72 2.96
C 0.59 1.88 -1.30
H 0.38 -0.52 1.99
H 0.23 2.49 1.46
C -0.24 -1.28 -0.53
C 1.12 -1.46 -1.23
C -1.34 -1.57 -1.56

Structure: CC(=O)N[C@@]12CCCN[C@H]1NCC[C@H]2Cc1ccn[nH]1